Isomers (computed, gas phase, 298.15 K, from a machine-learned potential, ±0.3 kcal/mol)

**C14H19O2P**

| isomer | ΔH relative to the lowest isomer listed (kcal/mol) |
| --- | --- |
| C=CO[C@H](/C=C\P(C)C)c1ccc(OC)cc1 | 0.1 |
| C=CO[C@H](/C=C/P(C)C)c1ccc(OC)cc1 | 0.0 |

**C13H19ClF3NO3S**

| isomer | ΔH relative to the lowest isomer listed (kcal/mol) |
| --- | --- |
| CC[C@H]1CO[C@](Cl)(SC(=O)N[C@@H]2CCC[C@@H](C(F)(F)F)C2)O1 | 1.8 |
| CC[C@H]1CO[C@](Cl)(SC(=O)N[C@H]2CCC[C@H](C(F)(F)F)C2)O1 | 0.4 |
| CC[C@H]1CO[C@](Cl)(SC(=O)N[C@H]2CCC[C@@H](C(F)(F)F)C2)O1 | 0.4 |
| CC[C@H]1CO[C@](Cl)(SC(=O)N[C@@H]2CCC[C@H](C(F)(F)F)C2)O1 | 0.0 |

**C10H9NO3**

| isomer | ΔH relative to the lowest isomer listed (kcal/mol) |
| --- | --- |
| O=C(O)/C=C\C(=O)Cc1ccncc1 | 3.2 |
| O=C(O)/C=C/C(=O)Cc1ccncc1 | 0.0 |